**Reaction enthalpies from bond strengths, computed (isolated molecules, 298.15 K, bond dissociation enthalpies in kcal/mol, from a machine-learned potential, ±0.6 kcal/mol)**

OCC1CCCC(Cc2ccccc2)O1 + OO (hydrogen peroxide) → O (water) + OC(O)C1CCCC(Cc2ccccc2)O1; broken H-C in OCC1CCCC(Cc2ccccc2)O1 95.1, O-O in OO (hydrogen peroxide) 50.1; formed H-O in O (water) 118.6, C-O in OC(O)C1CCCC(Cc2ccccc2)O1 97.8; ΔH 145.2 - 216.4 = -71.2 kcal/mol